**Reaction energies, calculated (isolated molecules, 298.15 K, ±0.7 kcal/mol)**

reaction: type | reaction enthalpy (kcal/mol) | ΔG (kcal/mol)
C=Cc1cnccc1C(N)=O + C (methane) = C=Cc1cnccc1C + NC=O (formamide): exchange of groups with methane | 5.5 | 2.8